**Geometry and vibrations, calculated (gas phase, Å, at the energy minimum)**

C#CC(C(=O)O)C(=O)O, C5H4O4

Vibrational wavenumbers, cm⁻¹: 41, 84, 117, 158, 247, 359, 381, 405, 414, 608, 640, 667, 674, 716, 720, 764, 782, 884, 974, 1025, 1172, 1255, 1284, 1285, 1412, 1449, 1792, 1853, 2184, 3112, 3462, 3572, 3756
Zero-point energy: 54.7 kcal/mol
Entropy at 298.15 K (vibrations below 60 cm^-1 counted as 60): 385.9 J/(mol K)
Rotational constants (GHz): 2.018, 1.486, 1.116

13
C#CC(C(=O)O)C(=O)O
C -1.790 -1.757 0.368
C -1.157 -0.764 0.123
C -0.362 0.432 -0.158
C 0.899 -0.006 -0.880
O 1.922 -0.341 -0.332
O 0.741 -0.002 -2.201
C -0.110 1.196 1.160
O -0.877 2.039 1.521
O 0.956 0.833 1.868
H -2.360 -2.626 0.586
H -0.929 1.100 -0.803
H 1.564 -0.328 -2.590
H 1.503 0.225 1.338

Cc1nc([C@H](N)NP(C)C)oc1C, C8H16N3OP

Vibrational wavenumbers, cm⁻¹: 17, 33, 50, 117, 124, 146, 148, 174, 198, 207, 224, 230, 248, 256, 288, 325, 328, 342, 416, 465, 496, 634, 651, 655, 680, 698, 721, 765, 796, 826, 837, 877, 890, 938, 965, 974, 997, 1019, 1065, 1073, 1092, 1139, 1163, 1203, 1238, 1271, 1312, 1328, 1338, 1360, 1424, 1428, 1435, 1460, 1464, 1470, 1474, 1482, 1484, 1487, 1502, 1503, 1617, 1658, 1705, 3016, 3024, 3046, 3048, 3081, 3104, 3110, 3111, 3115, 3119, 3135, 3138, 3143, 3476, 3501, 3594
Zero-point energy: 152.5 kcal/mol
Entropy at 298.15 K (vibrations below 60 cm^-1 counted as 60): 520.7 J/(mol K)
Rotational constants (GHz): 1.079, 0.438, 0.383

29
Cc1nc([C@H](N)NP(C)C)oc1C
C -2.528 -1.759 1.808
C -1.176 -1.221 1.509
N -0.960 0.152 1.356
C 0.302 0.256 1.112
C 1.047 1.512 0.771
N 0.776 2.482 1.807
N 0.701 1.985 -0.570
P 1.403 1.194 -1.917
C 0.876 2.379 -3.206
C 0.215 -0.157 -2.306
O 0.965 -0.918 1.079
C 0.000 -1.867 1.338
C 0.438 -3.280 1.380
H -3.213 -1.556 0.985
H -2.934 -1.285 2.700
H -2.496 -2.834 1.972
H 2.113 1.280 0.754
H 1.081 3.394 1.496
H -0.220 2.522 1.984
H -0.302 2.135 -0.638
H 1.092 1.962 -4.190
H -0.194 2.587 -3.142
H 1.428 3.309 -3.093
H 0.492 -0.619 -3.255
H 0.261 -0.924 -1.532
H -0.810 0.213 -2.378
H 0.869 -3.587 0.427
H -0.414 -3.920 1.594
H 1.188 -3.434 2.155

CC[C@H](C(N)=O)[C@H](c1ncon1)c1nsnc1C(C)=O, C11H13N5O3S

Vibrational wavenumbers, cm⁻¹: 26, 39, 55, 68, 73, 83, 95, 109, 130, 131, 160, 171, 189, 215, 239, 255, 289, 302, 323, 333, 384, 459, 488, 504, 521, 526, 595, 607, 622, 627, 630, 662, 720, 750, 759, 793, 816, 839, 867, 882, 914, 916, 934, 960, 975, 981, 1010, 1041, 1048, 1071, 1095, 1107, 1143, 1147, 1165, 1213, 1252, 1272, 1286, 1310, 1325, 1334, 1348, 1385, 1390, 1403, 1418, 1439, 1462, 1470, 1476, 1481, 1498, 1506, 1516, 1530, 1603, 1642, 1749, 1759, 3036, 3054, 3056, 3059, 3085, 3097, 3115, 3127, 3129, 3171, 3278, 3562, 3698
Zero-point energy: 156.4 kcal/mol
Entropy at 298.15 K (vibrations below 60 cm^-1 counted as 60): 599.4 J/(mol K)
Rotational constants (GHz): 0.384, 0.284, 0.240

33
CC[C@H](C(N)=O)[C@H](c1ncon1)c1nsnc1C(C)=O
C 1.967 -2.769 -0.392
C 1.513 -1.348 -0.091
C 0.042 -1.292 0.309
C -0.829 -1.732 -0.868
N -1.928 -2.456 -0.544
O -0.528 -1.464 -2.018
C -0.357 0.124 0.805
C -1.531 0.121 1.732
N -1.986 1.279 2.330
C -2.962 0.836 3.045
O -3.165 -0.478 2.960
N -2.191 -0.950 2.073
C -0.633 1.076 -0.328
N -1.838 1.098 -0.873
S -1.798 2.147 -2.106
N -0.260 2.627 -1.989
C 0.279 1.969 -0.968
C 1.691 2.254 -0.581
C 2.471 3.167 -1.481
O 2.162 1.767 0.427
H 1.805 -3.420 0.468
H 3.029 -2.791 -0.631
H 1.424 -3.181 -1.241
H 1.667 -0.718 -0.967
H 2.109 -0.927 0.720
H -0.121 -1.978 1.144
H -2.262 -2.433 0.405
H -2.592 -2.617 -1.281
H 0.488 0.522 1.367
H -3.619 1.391 3.693
H 3.476 3.276 -1.085
H 1.978 4.136 -1.542
H 2.497 2.762 -2.491

C#CCCC=C=CCCO, C9H12O

Vibrational wavenumbers, cm⁻¹: 27, 35, 72, 96, 131, 161, 210, 243, 303, 334, 351, 386, 490, 523, 545, 577, 645, 654, 739, 800, 858, 866, 895, 917, 976, 1019, 1034, 1084, 1097, 1115, 1156, 1201, 1212, 1229, 1245, 1313, 1348, 1355, 1372, 1379, 1431, 1464, 1480, 1483, 1489, 1521, 2023, 2174, 3002, 3043, 3045, 3048, 3092, 3102, 3106, 3108, 3133, 3147, 3462, 3801
Zero-point energy: 116.0 kcal/mol
Entropy at 298.15 K (vibrations below 60 cm^-1 counted as 60): 448.0 J/(mol K)
Rotational constants (GHz): 2.527, 0.493, 0.445

22
C#CCCC=C=CCCO
C -0.582 -3.578 -2.445
C -0.516 -2.385 -2.604
C -0.399 -0.938 -2.774
C 0.846 -0.370 -2.079
C 0.818 -0.604 -0.594
C 0.845 0.357 0.294
C 0.861 1.340 1.161
C -0.376 1.987 1.723
C -0.609 1.549 3.164
O -0.868 0.162 3.260
H -0.652 -4.629 -2.309
H -0.359 -0.706 -3.838
H -1.291 -0.457 -2.371
H 0.912 0.698 -2.280
H 1.731 -0.847 -2.505
H 0.754 -1.634 -0.260
H 1.818 1.682 1.543
H -0.269 3.074 1.696
H -1.244 1.714 1.124
H 0.255 1.825 3.779
H -1.484 2.050 3.571
H -0.195 -0.291 2.744

C=C[C@H](C)O/C=C/[Si](C)(C)C, C9H18OSi

Vibrational wavenumbers, cm⁻¹: 28, 48, 87, 100, 114, 155, 160, 174, 182, 189, 191, 215, 228, 243, 281, 303, 331, 361, 367, 560, 604, 645, 674, 675, 700, 700, 752, 758, 810, 819, 827, 860, 864, 902, 918, 944, 987, 1011, 1016, 1078, 1130, 1173, 1191, 1262, 1286, 1286, 1294, 1315, 1357, 1377, 1388, 1412, 1450, 1458, 1460, 1462, 1470, 1471, 1479, 1494, 1505, 1642, 1697, 3014, 3025, 3025, 3027, 3049, 3106, 3107, 3109, 3111, 3112, 3113, 3132, 3139, 3147, 3149, 3161, 3181, 3250
Zero-point energy: 155.6 kcal/mol
Entropy at 298.15 K (vibrations below 60 cm^-1 counted as 60): 517.4 J/(mol K)
Rotational constants (GHz): 1.642, 0.436, 0.408

29
C=C[C@H](C)O/C=C/[Si](C)(C)C
C 1.238 2.518 1.452
C 0.039 2.847 0.982
C -1.209 2.029 1.150
C -2.211 2.741 2.041
O -0.960 0.769 1.764
C -0.480 -0.235 0.988
C -0.101 -0.200 -0.296
Si 0.527 -1.705 -1.174
C 0.513 -3.171 -0.015
C 2.273 -1.394 -1.766
C -0.551 -2.071 -2.657
H 2.087 3.171 1.315
H 1.396 1.586 1.976
H -0.100 3.784 0.453
H -1.660 1.852 0.168
H -2.440 3.726 1.638
H -1.791 2.862 3.038
H -3.131 2.165 2.110
H -0.437 -1.142 1.577
H -0.131 0.748 -0.824
H 0.883 -4.058 -0.532
H -0.493 -3.394 0.343
H 1.153 -3.005 0.852
H 2.316 -0.521 -2.420
H 2.655 -2.248 -2.327
H 2.944 -1.213 -0.926
H -1.573 -2.303 -2.354
H -0.165 -2.923 -3.220
H -0.591 -1.217 -3.335

C=C[C@H](C)O/C=C\[Si](C)(C)C, C9H18OSi

Vibrational wavenumbers, cm⁻¹: 32, 38, 68, 91, 123, 151, 160, 168, 177, 178, 198, 213, 222, 236, 259, 291, 339, 416, 458, 559, 603, 644, 677, 680, 700, 702, 717, 733, 774, 784, 848, 864, 866, 878, 946, 952, 955, 1015, 1021, 1067, 1093, 1153, 1197, 1253, 1280, 1284, 1291, 1315, 1350, 1374, 1405, 1414, 1453, 1457, 1462, 1464, 1468, 1471, 1481, 1493, 1506, 1651, 1695, 2994, 3025, 3026, 3026, 3049, 3105, 3108, 3109, 3110, 3116, 3118, 3131, 3134, 3138, 3150, 3161, 3167, 3250
Zero-point energy: 155.4 kcal/mol
Entropy at 298.15 K (vibrations below 60 cm^-1 counted as 60): 518.7 J/(mol K)
Rotational constants (GHz): 1.622, 0.507, 0.473

29
C=C[C@H](C)O/C=C\[Si](C)(C)C
C 2.435 -1.903 -0.003
C 2.174 -1.945 -1.307
C 1.055 -1.205 -1.981
C 1.582 -0.144 -2.928
O 0.215 -0.537 -1.046
C -0.657 -1.333 -0.367
C -1.384 -0.854 0.647
Si -1.272 0.898 1.268
C -1.756 2.092 -0.085
C -2.443 1.068 2.714
C 0.471 1.274 1.829
H 1.821 -1.330 0.677
H 3.272 -2.447 0.410
H 2.803 -2.528 -1.970
H 0.444 -1.921 -2.545
H 2.141 0.600 -2.364
H 2.246 -0.593 -3.664
H 0.759 0.345 -3.445
H -0.712 -2.357 -0.724
H -2.068 -1.565 1.095
H -2.771 1.899 -0.432
H -1.083 1.987 -0.937
H -1.707 3.125 0.264
H -2.414 2.079 3.124
H -3.472 0.860 2.416
H -2.182 0.377 3.516
H 1.174 1.156 1.004
H 0.549 2.298 2.197
H 0.778 0.605 2.635